## Conformers (calculated, gas phase, atoms numbered as in the SMILES, hydrogens last, from a machine-learned potential, ±0.1 kcal/mol)

### O=C(O)C/C=C\C(=O)CC(F)(F)F

| conformer | shape | energy above the lowest (kcal/mol) |
| --- | --- | --- |
| 1 | O1-C2-O3-H14 0°; O1-C2-C4-C5 0°; C2-C4-C5-C6 -179°; C5-C6-C7-O8 -2°; C6-C7-C9-C10 -74° | 0.00 |
| 2 | O1-C2-O3-H14 -179°; O1-C2-C4-C5 102°; C2-C4-C5-C6 95°; C5-C6-C7-O8 -27°; C6-C7-C9-C10 -66°; hydrogen bond O3-H···O8 1.80 Å | 0.42 |
| 3 | O1-C2-O3-H14 -180°; O1-C2-C4-C5 102°; C2-C4-C5-C6 94°; C5-C6-C7-O8 -25°; C6-C7-C9-C10 83°; hydrogen bond O3-H···O8 1.80 Å | 0.88 |

### C=CO[C@@H](/C=C/O)CC#N

| conformer | shape | energy above the lowest (kcal/mol) |
| --- | --- | --- |
| 1 | C1-C2-O3-C4 -1°; C2-O3-C4-C5 77°; O3-C4-C5-C6 -133°; C5-C6-O7-H17 1°; O3-C4-C8-C9 174° | 0.00 |
| 2 | C1-C2-O3-C4 174°; C2-O3-C4-C5 67°; O3-C4-C5-C6 -123°; C5-C6-O7-H17 1°; O3-C4-C8-C9 175° | 0.57 |
| 3 | C1-C2-O3-C4 174°; C2-O3-C4-C5 67°; O3-C4-C5-C6 -120°; C5-C6-O7-H17 0°; O3-C4-C8-C9 -69° | 0.69 |
| 4 | C1-C2-O3-C4 -9°; C2-O3-C4-C5 83°; O3-C4-C5-C6 5°; C5-C6-O7-H17 177°; O3-C4-C8-C9 177° | 1.40 |
| 5 | C1-C2-O3-C4 -6°; C2-O3-C4-C5 80°; O3-C4-C5-C6 14°; C5-C6-O7-H17 -3°; O3-C4-C8-C9 -63° | 1.46 |

### C=CO[C@@H](/C=C\O)CC#N

| conformer | shape | energy above the lowest (kcal/mol) |
| --- | --- | --- |
| 1 | C1-C2-O3-C4 -8°; C2-O3-C4-C5 80°; O3-C4-C5-C6 29°; C5-C6-O7-H17 -7°; O3-C4-C8-C9 63° | 0.00 |
| 2 | C1-C2-O3-C4 -5°; C2-O3-C4-C5 78°; O3-C4-C5-C6 30°; C5-C6-O7-H17 -7°; O3-C4-C8-C9 176° | 0.03 |
| 3 | C1-C2-O3-C4 179°; C2-O3-C4-C5 73°; O3-C4-C5-C6 31°; C5-C6-O7-H17 -8°; O3-C4-C8-C9 176° | 0.82 |
| 4 | C1-C2-O3-C4 -1°; C2-O3-C4-C5 75°; O3-C4-C5-C6 -149°; C5-C6-O7-H17 -31°; O3-C4-C8-C9 171° | 1.34 |
| 5 | C1-C2-O3-C4 2°; C2-O3-C4-C5 76°; O3-C4-C5-C6 -128°; C5-C6-O7-H17 178°; O3-C4-C8-C9 -66° | 1.40 |

### CCc1cccc(C(C)=O)n1

| conformer | shape | energy above the lowest (kcal/mol) |
| --- | --- | --- |
| 1 | C1-C2-C3-C4 -107°; C6-C7-C8-C9 -179° | 0.00 |
| 2 | C1-C2-C3-C4 114°; C6-C7-C8-C9 -180° | 0.02 |
| 3 | C1-C2-C3-C4 109°; C6-C7-C8-C9 -1° | 5.47 |